## Acidities of NCC=NC(=O)Cc1cccs1, computed (gas phase, 298.15 K, machine-learned potential, ±0.5 kcal/mol)

ion formed: atom; deprotonation enthalpy (kcal/mol)
NCC=NC(=O)[CH-]c1cccs1: C; 341.9